Proton affinities, computed (isolated molecules, 298.15 K, from a machine-learned potential, ±0.6 kcal/mol)

**NC(=O)c1cc(C=O)nc(C(F)(F)F)c1**

ion formed: atom; proton affinity (kcal/mol)
NC(=O)c1cc(C=O)[nH+]c(C(F)(F)F)c1: N; 207.0
NC(=[OH+])c1cc(C=O)nc(C(F)(F)F)c1: O; 197.2
NC(=O)c1cc(C=[OH+])nc(C(F)(F)F)c1: O; 193.3

**NC(=O)c1cc(CO)cc(C(=O)O)n1**

NC(=O)c1cc(CO)cc(C(=O)O)[nH+]1: N; 222.0
NC(=[OH+])c1cc(CO)cc(C(=O)O)n1: O; 214.7
NC(=O)c1cc(CO)cc(C(O)=[OH+])n1: O; 201.6
NC(=O)c1cc(C[OH2+])cc(C(=O)O)n1: O; 179.6

**NC(=O)c1cc(N)nc(C2CC2)c1**

NC(=O)c1cc(N)[nH+]c(C2CC2)c1: N; 226.4
NC(=[OH+])c1cc(N)nc(C2CC2)c1: O; 213.2
NC(=O)c1cc([NH3+])nc(C2CC2)c1: N; 210.0

**NC(=O)c1cc(O)cc(N)n1**

NC(=O)c1cc(O)cc(N)[nH+]1: N; 227.5
NC(=[OH+])c1cc(O)cc(N)n1: O; 219.5
NC(=O)c1cc(O)cc([NH3+])n1: N; 204.0
NC(=O)c1cc([OH2+])cc(N)n1: O; 172.4

**NCc1cc(C(F)(F)F)cc(S)n1**

NCc1cc(C(F)(F)F)cc(S)[nH+]1: N; 224.1
[NH3+]Cc1cc(C(F)(F)F)cc(S)n1: N; 220.8
NCc1cc(C(F)(F)F)cc([SH2+])n1: S; 184.2

**NCc1cc(C2CC2)cc(CO)n1**

NCc1cc(C2CC2)cc(CO)[nH+]1: N; 241.3
[NH3+]Cc1cc(C2CC2)cc(CO)n1: N; 230.4